Distorted molecules: calculated positions (Å) and forces (eV/Å, ±0.009); atoms in the order of the SMILES, hydrogens last

## Cc1ccc([C@@H](O)[C@@H](O)CS(C)(=O)=O)cc1

Energy above the relaxed shape: 1.798 eV

32
positions, forces
C -2.783 2.130 -2.817 3.962 0.006 -7.271
C -2.066 1.137 -2.104 -0.261 -1.100 2.938
C -1.344 0.025 -2.531 -0.107 0.227 -0.454
C -0.874 -0.924 -1.628 -0.007 0.100 0.037
C -1.123 -0.779 -0.267 -0.038 0.019 0.024
C -0.589 -1.755 0.743 0.001 -0.032 0.026
O -0.160 -2.933 0.095 -0.018 0.015 -0.027
C 0.570 -1.163 1.550 -0.005 0.029 0.012
O 0.929 -2.165 2.478 0.021 0.009 -0.004
C 1.739 -0.794 0.642 0.025 -0.011 0.031
S 3.051 0.036 1.499 -0.014 -0.012 -0.014
C 2.438 1.670 1.765 -0.013 0.014 0.002
O 3.194 -0.589 2.792 -0.001 0.001 -0.005
O 4.182 0.124 0.628 0.009 0.001 0.001
C -1.852 0.328 0.168 0.056 0.075 0.178
C -2.313 1.275 -0.737 0.576 -0.748 0.817
H -2.619 3.138 -2.663 -0.226 1.850 1.292
H -3.623 1.884 -3.380 -1.958 -0.461 -0.114
H -1.997 2.158 -3.993 -1.943 0.071 2.585
H -1.145 -0.104 -3.588 -0.029 0.017 -0.018
H -0.321 -1.785 -1.975 -0.012 0.031 -0.015
H -1.375 -1.990 1.469 0.000 0.010 -0.012
H 0.252 -3.474 0.776 0.009 -0.012 0.015
H 0.199 -0.270 2.067 0.007 -0.012 -0.011
H 1.745 -1.879 2.912 -0.021 -0.009 -0.008
H 2.200 -1.693 0.233 -0.001 0.004 -0.006
H 1.435 -0.150 -0.182 -0.006 0.011 -0.009
H 1.524 1.631 2.351 0.010 -0.001 -0.002
H 3.219 2.183 2.321 -0.007 0.003 -0.005
H 2.276 2.150 0.804 0.006 -0.011 0.012
H -2.071 0.447 1.223 0.007 -0.031 0.025
H -2.879 2.125 -0.380 -0.021 -0.054 -0.020

## C=CO[C@@H](/C=C\SC)C(C)(C)C

Energy above the relaxed shape: 8.496 eV

30
positions, forces
C 0.056 -2.502 1.819 -4.851 10.275 1.207
C 0.626 -2.549 0.709 3.526 -4.627 -4.495
O 0.671 -1.779 -0.401 3.560 -8.806 -1.232
C 0.161 -0.682 -0.326 -3.877 14.223 1.192
C 1.175 0.336 0.547 -14.657 -0.604 2.126
C 0.631 1.192 1.438 3.763 1.465 1.187
S -1.026 1.596 1.939 1.532 -0.502 0.778
C -0.651 1.922 3.741 2.392 -0.949 0.418
C -0.130 0.179 -1.758 -0.870 -5.425 -1.623
C 1.144 0.234 -2.587 0.314 -7.113 9.610
C -0.936 1.564 -1.748 6.978 -2.967 -0.028
C -1.019 -1.013 -2.475 -3.566 3.442 0.002
H -0.418 -1.271 2.101 1.040 -4.104 -0.476
H 0.244 -3.101 2.544 0.793 -3.911 4.361
H 1.133 -3.557 0.579 -0.199 1.506 -0.746
H -0.897 -0.619 0.091 1.140 -0.290 0.204
H 2.035 0.290 0.291 10.818 -0.453 -2.653
H 1.527 1.808 2.004 -2.611 -1.023 -1.115
H -1.631 2.232 4.078 -0.034 -0.241 0.669
H 0.083 2.840 3.864 -1.351 -1.997 -0.371
H -0.158 0.894 4.338 -1.706 3.130 -1.812
H 1.029 0.477 -3.441 -1.813 2.931 -11.043
H 1.745 -0.776 -2.545 -1.458 1.581 -0.182
H 1.767 0.856 -2.157 3.298 3.499 2.117
H -1.100 1.785 -2.758 -0.042 0.975 -1.046
H -0.139 1.998 -1.130 -0.672 1.735 -0.654
H -1.713 1.398 -1.197 -4.975 -0.479 2.963
H -0.678 -2.017 -2.531 1.046 -0.531 -0.112
H -1.977 -1.090 -1.781 1.502 0.129 -1.504
H -1.426 -0.649 -3.545 0.977 -0.873 2.258